## Computed conformers (isolated molecules, atoms numbered as in the SMILES, hydrogens last, from a machine-learned potential, ±0.004 eV)

### C=C[C@H](C[C@H](C=C)C1CC1)c1ccncc1

conformer  shape                                                                                       energy above the lowest (eV)
1          C1-C2-C3-C4 4°; C2-C3-C4-C5 176°; C3-C4-C5-C6 -66°; C4-C5-C6-C7 121°; C4-C5-C8-C9 -85°      0.000
2          C1-C2-C3-C4 -115°; C2-C3-C4-C5 178°; C3-C4-C5-C6 -70°; C4-C5-C6-C7 -11°; C4-C5-C8-C9 -81°   0.050
3          C1-C2-C3-C4 128°; C2-C3-C4-C5 174°; C3-C4-C5-C6 -61°; C4-C5-C6-C7 121°; C4-C5-C8-C9 159°    0.051
4          C1-C2-C3-C4 -123°; C2-C3-C4-C5 70°; C3-C4-C5-C6 -168°; C4-C5-C6-C7 -121°; C4-C5-C8-C9 -93°  0.074
5          C1-C2-C3-C4 -114°; C2-C3-C4-C5 179°; C3-C4-C5-C6 -60°; C4-C5-C6-C7 120°; C4-C5-C8-C9 42°    0.088

### COC(=O)/C(=C\c1ccc(C)cc1)C1CC1

conformer  shape                                                                      energy above the lowest (eV)
1          C1-O2-C3-O4 4°; O2-C3-C5-C6 59°; C5-C6-C7-C8 -146°; C3-C5-C14-C15 155°     0.000
2          C1-O2-C3-O4 5°; O2-C3-C5-C6 57°; C5-C6-C7-C8 38°; C3-C5-C14-C15 84°        0.001
3          C1-O2-C3-O4 7°; O2-C3-C5-C6 49°; C5-C6-C7-C8 -143°; C3-C5-C14-C15 152°     0.043
4          C1-O2-C3-O4 0°; O2-C3-C5-C6 131°; C5-C6-C7-C8 -38°; C3-C5-C14-C15 -147°    0.047
5          C1-O2-C3-O4 0°; O2-C3-C5-C6 -147°; C5-C6-C7-C8 -144°; C3-C5-C14-C15 -162°  0.067

### C=CCC=C=CCC(=O)OC

conformer  shape                                                                                        energy above the lowest (eV)
1          C1-C2-C3-C4 119°; C2-C3-C4-C5 115°; C5-C6-C7-C8 129°; C6-C7-C8-O9 21°; C7-C8-O10-C11 -178°   0.000
2          C1-C2-C3-C4 116°; C2-C3-C4-C5 117°; C5-C6-C7-C8 134°; C6-C7-C8-O9 12°; C7-C8-O10-C11 -178°   0.001
3          C1-C2-C3-C4 -9°; C2-C3-C4-C5 115°; C5-C6-C7-C8 132°; C6-C7-C8-O9 8°; C7-C8-O10-C11 -178°     0.002
4          C1-C2-C3-C4 117°; C2-C3-C4-C5 117°; C5-C6-C7-C8 -133°; C6-C7-C8-O9 -15°; C7-C8-O10-C11 177°  0.002
5          C1-C2-C3-C4 122°; C2-C3-C4-C5 -8°; C5-C6-C7-C8 132°; C6-C7-C8-O9 13°; C7-C8-O10-C11 -178°    0.011

### CC(=O)C(=O)N(C(=O)c1ccccn1)C1CCC1

conformer  shape                                                                                        energy above the lowest (eV)
1          C1-C2-C4-O5 -31°; C2-C4-N6-C7 -27°; C4-N6-C7-O8 156°; N6-C7-C9-C10 172°; C4-N6-C15-C16 138°  0.000
2          C1-C2-C4-O5 -38°; C2-C4-N6-C7 -12°; C4-N6-C7-O8 145°; N6-C7-C9-C10 172°; C4-N6-C15-C16 54°   0.041
3          C1-C2-C4-O5 26°; C2-C4-N6-C7 44°; C4-N6-C7-O8 -174°; N6-C7-C9-C10 -164°; C4-N6-C15-C16 130°  0.055

### CC[C@@H]1[C@@H]2[C@@H](C[C@H]1OC(=O)c1ccccn1)OCC[C@@H]2C(C)(C)C

conformer  shape                                                                                            energy above the lowest (eV)
1          C1-C2-C3-C4 -171°; C6-C7-O8-C9 -82°; C7-O8-C9-O10 -1°; O8-C9-C11-C12 180°; C19-C20-C21-C22 -73°  0.000
2          C1-C2-C3-C4 -170°; C6-C7-O8-C9 -82°; C7-O8-C9-O10 0°; O8-C9-C11-C12 -175°; C19-C20-C21-C22 163°  0.002
3          C1-C2-C3-C4 -62°; C6-C7-O8-C9 -170°; C7-O8-C9-O10 3°; O8-C9-C11-C12 -174°; C19-C20-C21-C22 -74°  0.012
4          C1-C2-C3-C4 -61°; C6-C7-O8-C9 -168°; C7-O8-C9-O10 1°; O8-C9-C11-C12 -170°; C19-C20-C21-C22 46°   0.014

### CC[C@@H]1[C@@H]2[C@H](C[C@@H]1OC(=O)c1ccccn1)OCC[C@@H]2C(C)(C)C

conformer  shape                                                                                                                                                       energy above the lowest (eV)
1          C1-C2-C3-C4 -157°; C6-C7-O8-C9 145°; C7-O8-C9-O10 2°; O8-C9-C11-C12 177°; C19-C20-C21-C22 174°; C3 on C4 axial; C6 on C5 equatorial; C21 on C20 equatorial  0.000
2          C1-C2-C3-C4 180°; C6-C7-O8-C9 78°; C7-O8-C9-O10 -1°; O8-C9-C11-C12 177°; C19-C20-C21-C22 77°; C3 on C4 axial; C6 on C5 equatorial; C21 on C20 equatorial    0.011
3          C1-C2-C3-C4 -159°; C6-C7-O8-C9 78°; C7-O8-C9-O10 1°; O8-C9-C11-C12 -6°; C19-C20-C21-C22 176°; C3 on C4 axial; C6 on C5 equatorial; C21 on C20 equatorial    0.064
4          C1-C2-C3-C4 178°; C6-C7-O8-C9 80°; C7-O8-C9-O10 0°; O8-C9-C11-C12 -1°; C19-C20-C21-C22 78°; C3 on C4 axial; C6 on C5 equatorial; C21 on C20 equatorial      0.094